## Bonds broken and formed (computed, isolated molecules, 298.15 K, bond dissociation enthalpies in kJ/mol, ±2 kJ/mol)

CC(=O)OCC=NCS(C)(=O)=O + methane (C) -> COCC=NCS(C)(=O)=O + acetaldehyde (CC=O); broken O-C in CC(=O)OCC=NCS(C)(=O)=O 420, C-H in methane (C) 438; formed O-C in COCC=NCS(C)(=O)=O 354, C-H in acetaldehyde (CC=O) 373; ΔH 858 - 727 = 131 kJ/mol